Isomers (calculated, gas phase, 298.15 K):

C8H11F2NO2 (±1 kJ/mol):

isomer	enthalpy above the lowest of these (kJ/mol)
C=C[C@H](NC(C)=O)O/C=C/C(F)F	0
C=C[C@H](NC(C)=O)O/C=C\C(F)F	3

C16H28N2O2S (±4 kJ/mol):

isomer	enthalpy above the lowest of these (kJ/mol)
O=S(=O)([C@H]1CCN[C@H]2CCC[C@@H]12)[C@H]1NC[C@H]2CCCC[C@@H]21	0
CCN(C)[C@]12CCCC[C@H]3N[C@@H](S)O[C@@]31CC[C@H]2C(C)=O	78
CN[C@H]1C[C@H]2CC[C@@H](SC3CC3)C[C@@H]2[C@@H](CO)[C@H]1/C=N/O	214

C12H11F2NO2S (±1.2 kJ/mol):

isomer	enthalpy above the lowest of these (kJ/mol)
C=C[C@H](S/C=C/c1ccc([N+](=O)[O-])cc1)C(F)F	0
C=C[C@H](S/C=C\c1ccc([N+](=O)[O-])cc1)C(F)F	3